Computed bond strengths (gas phase, 298.15 K, some bonds left out, ±0.02 eV):

CC=CC=NC(F)(F)F

bond	radicals formed	bond dissociation enthalpy (eV)
C-C	[CH]=CC + [CH]=NC(F)(F)F	4.768
C-F	CC=CC=N[C](F)F + [F] (fluorine atom)	4.730
C-H	C[C]=CC=NC(F)(F)F + [H] (hydrogen atom)	4.721
C-H	CC=[C]C=NC(F)(F)F + [H] (hydrogen atom)	4.696
C-C	[CH3] (methyl radical) + [CH]=CC=NC(F)(F)F	4.508
C-H	CC=C[C]=NC(F)(F)F + [H] (hydrogen atom)	4.347
C-N	CC=CC=[N] + F[C](F)F	3.850
C-H	[CH2]C=CC=NC(F)(F)F + [H] (hydrogen atom)	3.622

O=C(NCO)OCF

bond	radicals formed	bond dissociation enthalpy (eV)
C-F	[CH2]OC(=O)NCO + [F] (fluorine atom)	5.010
N-H	O=C([N]CO)OCF + [H] (hydrogen atom)	4.789
O-H	[O]CNC(=O)OCF + [H] (hydrogen atom)	4.659
C-N	O=[C]OCF + [NH]CO	4.496
C-H	O=C(NCO)O[CH]F + [H] (hydrogen atom)	4.477
C-N	[NH]C(=O)OCF + [CH2]O	4.315
C-H	O=C(N[CH]O)OCF + [H] (hydrogen atom)	4.198
C-O	O=[C]NCO + [O]CF	4.159
C-O	[O]C(=O)NCO + [CH2]F	4.151
C-O	[CH2]NC(=O)OCF + [OH] (hydroxyl radical)	4.046

NCCC(=O)O

bond	radicals formed	bond dissociation enthalpy (eV)
O-H	NCCC([O])=O + [H] (hydrogen atom)	4.783
C-O	NCC[C]=O + [OH] (hydroxyl radical)	4.768
N-H	[NH]CCC(=O)O + [H] (hydrogen atom)	4.380
C-H	NC[CH]C(=O)O + [H] (hydrogen atom)	4.141
C-C	[CH2]CN + O=[C]O	4.105
C-H	N[CH]CC(=O)O + [H] (hydrogen atom)	3.999
C-N	[NH2] (amino radical) + [CH2]CC(=O)O	3.773
C-C	[CH2]N + [CH2]C(=O)O	3.481

CC(=O)NCOCO

bond	radicals formed	bond dissociation enthalpy (eV)
N-H	CC(=O)[N]COCO + [H] (hydrogen atom)	4.847
O-H	CC(=O)NCOC[O] + [H] (hydrogen atom)	4.676
C-O	[CH2]OCNC(C)=O + [OH] (hydroxyl radical)	4.447
C-N	CC([NH])=O + [CH2]OCO	4.323
C-N	C[C]=O (acetyl radical) + [NH]COCO	4.318
C-H	CC(=O)N[CH]OCO + [H] (hydrogen atom)	4.280
C-H	[CH2]C(=O)NCOCO + [H] (hydrogen atom)	4.273
C-H	CC(=O)NCO[CH]O + [H] (hydrogen atom)	4.153
C-O	CC(=O)NC[O] + [CH2]O	4.034
C-C	[CH3] (methyl radical) + O=[C]NCOCO	3.920
C-O	[CH2]NC(C)=O + [O]CO	3.675

NC(=O)c1ccoc1

bond	radicals formed	bond dissociation enthalpy (eV)
C-H	NC(=O)c1[c]coc1 + [H] (hydrogen atom)	5.177
N-H	[NH]C(=O)c1ccoc1 + [H] (hydrogen atom)	4.777
C-C	N[C]=O + [c]1ccoc1	4.669
C-N	[NH2] (amino radical) + O=[C]c1ccoc1	4.240

CC1=NNCC1

bond	radicals formed	bond dissociation enthalpy (eV)
C-C	[CH3] (methyl radical) + [C]1=NNCC1	4.570
C-H	CC1=NN[CH]C1 + [H] (hydrogen atom)	3.899
N-H	CC1=N[N]CC1 + [H] (hydrogen atom)	3.718
C-H	[CH2]C1=NNCC1 + [H] (hydrogen atom)	3.708
C-H	CC1=NNC[CH]1 + [H] (hydrogen atom)	3.563